Reaction energies (calculated, gas phase, 298.15 K, machine-learned potential, ±3 kJ/mol):

reaction	ΔH (kJ/mol)	Gibbs energy of reaction (kJ/mol)
CNC(=O)C(N)C1CO1 + methane, C ⇌ N-methylacetamide, CNC(C)=O + aminomethyloxirane, NCC1CO1	30	16
CNC(=O)C(N)C1CO1 + water, O ⇌ methylamine, CN + NC(C(=O)O)C1CO1	39	38
CNC(=O)C(N)C1CO1 + methane, C ⇌ methyloxirane, CC1CO1 + CNC(=O)CN	24	12
CNC(=O)C(N)C1CO1 + chlorine, ClCl ⇌ CNC(=O)C(N)C1(Cl)CO1 + hydrogen chloride, Cl	-132	-129
CNC(=O)C(N)C=O + methane, C ⇌ CC(N)C=O + CNC=O	47	35
CNC(=O)C(N)C=O + water, O ⇌ methylamine, CN + NC(C=O)C(=O)O	40	39
CNC(=O)C(N)C=O + chlorine, ClCl ⇌ CNC(=O)C(N)(Cl)C=O + hydrogen chloride, Cl	-118	-114
CNC(=O)C(N)C=O + hydrogen, [H][H] ⇌ CNC(=O)C(N)CO	-78	-40
CNC(=O)C(N)CCO + chlorine, ClCl ⇌ NC(CCO)C(=O)NCCl + hydrogen chloride, Cl	-121	-116
CNC(=O)C(N)CCO + methane, C ⇌ N-methylacetamide, CNC(C)=O + NCCCO	29	15
CNC(=O)C(N)CCO + water, O ⇌ methylamine, CN + NC(CCO)C(=O)O	35	31
CNC(=O)C(N)CCO ⇌ C=CC(N)C(=O)NC + water, O	49	0
CNC(=O)C(N)CN + water, O ⇌ methylamine, CN + NCC(N)C(=O)O	35	34
CNC(=O)C(N)CN + chlorine, ClCl ⇌ CNC(=O)C(N)(Cl)CN + hydrogen chloride, Cl	-143	-138
CNC(=O)C(N)CN + methane, C ⇌ CC(N)CN + CNC=O	49	39
CNC(=O)C(N)CN + methane, C ⇌ ethylamine, CCN + CNC(=O)CN	36	24
CNC(=O)C(N)COC + water, O ⇌ methylamine, CN + COCC(N)C(=O)O	36	34
CNC(=O)C(N)COC + chlorine, ClCl ⇌ CNC(=O)C(N)COCCl + hydrogen chloride, Cl	-136	-132
CNC(=O)C(N)COC + chlorine, ClCl ⇌ COCC(N)C(=O)NCCl + hydrogen chloride, Cl	-124	-119
CNC(=O)C(N)COC + methane, C ⇌ CNC=O + COCC(C)N	42	32
CNC(=O)C(N)N(C)C + methane, C ⇌ CC(N)N(C)C + CNC=O	47	37
CNC(=O)C(N)N(C)C + chlorine, ClCl ⇌ CNC(=O)C(N)(Cl)N(C)C + hydrogen chloride, Cl	-133	-132
CNC(=O)C(N)N(C)C + methane, C ⇌ CN(C)CN + N-methylacetamide, CNC(C)=O	32	18
CNC(=O)C(N)N(C)C + water, O ⇌ methylamine, CN + CN(C)C(N)C(=O)O	46	43
CNC(=O)C(N)O ⇌ CNC(=O)C(N)=O + hydrogen, [H][H]	7	-30
CNC(=O)C(N)O + water, O ⇌ methylamine, CN + NC(O)C(=O)O	45	44
CNC(=O)C(N)O + methane, C ⇌ N-methylacetamide, CNC(C)=O + NCO	40	26
CNC(=O)C(N)O + chlorine, ClCl ⇌ NC(O)C(=O)NCCl + hydrogen chloride, Cl	-122	-118
CNC(=O)C(N)S + methane, C ⇌ CC(N)S + CNC=O	35	25
CNC(=O)C(N)S + chlorine, ClCl ⇌ CNC(=O)C(N)(S)Cl + hydrogen chloride, Cl	-127	-124
CNC(=O)C(N)S + methane, C ⇌ N-methylacetamide, CNC(C)=O + NCS	23	10
CNC(=O)C(N)S + chlorine, ClCl ⇌ NC(S)C(=O)NCCl + hydrogen chloride, Cl	-123	-118